Heats of reaction, calculated (gas phase, 298.15 K, from a machine-learned potential, ±0.04 eV):

reaction	ΔH (eV)	Gibbs energy of reaction (eV)
CC(C)(Cl)COC(=O)c1cccc(F)c1 + hydrogen chloride, Cl ⇌ CC(C)COC(=O)c1cccc(F)c1 + chlorine, ClCl	1.399	1.362